Enthalpies of isomers, computed (isolated molecules, 298.15 K)

C9H15O3P (±0.01 eV):

| isomer | enthalpy above the lowest of these (eV) |
| --- | --- |
| C=C[C@@H](OC/C=C/C(=O)O)P(C)C | 0.000 |
| C=C[C@@H](OC/C=C\C(=O)O)P(C)C | 0.019 |

C7H11NO (±0.008 eV):

| isomer | enthalpy above the lowest of these (eV) |
| --- | --- |
| COC[C@@H]1CC[C@H]1C#N | 0.000 |
| COC[C@@H]1CC[C@@H]1C#N | 0.040 |

C17H15N3O3S (±0.015 eV):

| isomer | enthalpy above the lowest of these (eV) |
| --- | --- |
| C#Cc1cc(C=O)c(NN)cc1/C=N/c1ccccc1S(C)(=O)=O | 0.000 |
| C#Cc1cc(C=O)c(NN)cc1/C=N\c1ccccc1S(C)(=O)=O | 0.099 |

C3H6BrN (±0.011 eV):

| isomer | enthalpy above the lowest of these (eV) |
| --- | --- |
| CCC(=N)Br | 0.000 |
| N/C=C\CBr | 0.287 |
| NC/C=C\Br | 0.676 |

C12H14ClNO2 (±0.011 eV):

| isomer | enthalpy above the lowest of these (eV) |
| --- | --- |
| CN(C)/C=C/C(=O)OCc1ccc(Cl)cc1 | 0.000 |
| CN(C)/C=C\C(=O)OCc1ccc(Cl)cc1 | 0.240 |

C7H12O2Si (±0.009 eV):

| isomer | enthalpy above the lowest of these (eV) |
| --- | --- |
| C=CCC(=O)/C=C/[C@@H](O)[SiH3] | 0.000 |
| C=CCC(=O)/C=C\[C@@H](O)[SiH3] | 0.020 |

C13H14O2 (±0.011 eV):

| isomer | enthalpy above the lowest of these (eV) |
| --- | --- |
| C=C/C=C(\Cc1ccccc1)C(=O)CO | 0.000 |
| C=C/C=C(/Cc1ccccc1)C(=O)CO | 0.097 |

C7H12O2S2 (±0.02 eV):

| isomer | enthalpy above the lowest of these (eV) |
| --- | --- |
| C=C(C)CSSCCC(=O)O | 0.000 |
| C=CCCSSCCC(=O)O | 0.200 |
| C=C(C)CSSCC(=O)OC | 0.538 |
| C=CCCSSCOC(C)=O | 0.604 |
| C=CCCSSCC(=O)OC | 0.741 |
| CC(=O)CCSSC[C@@H]1CO1 | 1.445 |